Reaction enthalpies from bond strengths (computed, gas phase, 298.15 K, bond dissociation enthalpies in kcal/mol, machine-learned potential, ±0.6 kcal/mol)

COc1ccc(CN(C)C(C)=O)cc1 + Cl (hydrogen chloride) -> COc1ccc(CN(CCl)C(C)=O)cc1 + [H][H] (hydrogen): ΔH 12.6 kcal/mol
  broken: C-H in COc1ccc(CN(C)C(C)=O)cc1 92.2, Cl-H in Cl (hydrogen chloride) 103.0
  formed: C-Cl in COc1ccc(CN(CCl)C(C)=O)cc1 78.5, H-H in [H][H] (hydrogen) 104.1